Heats of reaction (computed, gas phase, 298.15 K, from a machine-learned potential, ±3 kJ/mol)

reaction: type; heat of reaction (kJ/mol)
- CSc1cccc(N)n1 + nitric acid (O[N+](=O)[O-]) → CSc1nc(N)ccc1[N+](=O)[O-] + water (O): nitration of the aromatic ring with nitric acid; -121.6
- CSc1cccc(N)n1 + nitric acid (O[N+](=O)[O-]) → CSc1cc([N+](=O)[O-])cc(N)n1 + water (O): nitration of the aromatic ring with nitric acid; -120.9
- CSc1cccc(N)n1 + chlorine (ClCl) → Nc1cccc(SCCl)n1 + hydrogen chloride (Cl): chlorination of a saturated carbon; -111.4
- CSc1cccc(N)n1 + chlorine (ClCl) → CSc1cc(Cl)cc(N)n1 + hydrogen chloride (Cl): chlorination of the aromatic ring; -123.8
- C=CC(O)C(=O)O + hydrogen ([H][H]) → CCC(O)C(=O)O: hydrogenation of the C=C bond; -133.3
- C=CC(O)C(=O)O + hydrogen bromide (Br) → CC(Br)C(O)C(=O)O: addition of hydrogen bromide to the C=C bond; -82.5
- C=CC(O)C(=O)O + methane (C) → propene (C=CC) + O=C(O)CO: exchange of groups with methane; 18.7
- C=CC(O)C(=O)O + bromine (BrBr) → O=C(O)C(O)C(Br)CBr: addition of bromine to the C=C bond; -125.3